## Computed electron affinities of radicals (isolated molecules, 298.15 K, ±1.8 kJ/mol)

radical      anion         electron affinity (kJ/mol)
[O]Cn1cccc1  [O-]Cn1cccc1  254